**Conformers of N#CCOC(=S)Cc1ccncc1 (calculated, isolated molecules, atoms numbered as in the SMILES, hydrogens last, ±0.1 kcal/mol)**

{"conformer": "1", "shape": "C2-C3-O4-C5 179°; C3-O4-C5-S6 2°; O4-C5-C7-C8 77°; C5-C7-C8-C9 91°", "energy_above_the_lowest_kcal_per_mol": 0.00}
{"conformer": "2", "shape": "C2-C3-O4-C5 180°; C3-O4-C5-S6 -2°; O4-C5-C7-C8 -80°; C5-C7-C8-C9 -85°", "energy_above_the_lowest_kcal_per_mol": 0.01}
{"conformer": "3", "shape": "C2-C3-O4-C5 178°; C3-O4-C5-S6 -1°; O4-C5-C7-C8 -82°; C5-C7-C8-C9 -95°", "energy_above_the_lowest_kcal_per_mol": 0.05}
{"conformer": "4", "shape": "C2-C3-O4-C5 -78°; C3-O4-C5-S6 1°; O4-C5-C7-C8 73°; C5-C7-C8-C9 83°", "energy_above_the_lowest_kcal_per_mol": 0.27}
{"conformer": "5", "shape": "C2-C3-O4-C5 76°; C3-O4-C5-S6 2°; O4-C5-C7-C8 80°; C5-C7-C8-C9 -91°", "energy_above_the_lowest_kcal_per_mol": 0.49}